# Effects of one substituent (calculated, isolated molecules, 298.15 K, from a machine-learned potential, ±0.5 kcal/mol)

## Bond dissociation enthalpy

substituent	molecule	product	bond dissociation enthalpy (kcal/mol)
methoxycarbonyl	COC(=O)CCCCN[N+](=O)[O-]	COC(=O)C[CH]CCN[N+](=O)[O-] + [H]	98.2
vinyl	C=CCCCCN[N+](=O)[O-]	C=CC[CH]CCN[N+](=O)[O-] + [H]	98.8
cyano	N#CCCCCN[N+](=O)[O-]	N#CC[CH]CCN[N+](=O)[O-] + [H]	99.7
acetoxy	CC(=O)OCCCCN[N+](=O)[O-]	CC(=O)OC[CH]CCN[N+](=O)[O-] + [H]	99.3
bromo	O=[N+]([O-])NCCCCBr	O=[N+]([O-])NCC[CH]CBr + [H]	96.3
aminomethyl	NCCCCCN[N+](=O)[O-]	NCC[CH]CCN[N+](=O)[O-] + [H]	94.4
amino	NCCCCN[N+](=O)[O-]	NC[CH]CCN[N+](=O)[O-] + [H]	98.1
H	CCCCN[N+](=O)[O-]	C[CH]CCN[N+](=O)[O-] + [H]	98.4

## Deprotonation enthalpy

substituent	molecule	product	deprotonation enthalpy (kcal/mol)
aminomethyl	N#Cc1ccc(C(O)CC(=O)CCN)cc1	N#Cc1ccc(C(O)[CH-]C(=O)CCN)cc1	343.9
bromo	N#Cc1ccc(C(O)CC(=O)CBr)cc1	N#Cc1ccc(C(O)[CH-]C(=O)CBr)cc1	336.9
difluoromethyl	N#Cc1ccc(C(O)CC(=O)CC(F)F)cc1	N#Cc1ccc(C(O)[CH-]C(=O)CC(F)F)cc1	335.9
H	CC(=O)CC(O)c1ccc(C#N)cc1	CC(=O)[CH-]C(O)c1ccc(C#N)cc1	345.2
mercapto	N#Cc1ccc(C(O)CC(=O)CS)cc1	N#Cc1ccc(C(O)[CH-]C(=O)CS)cc1	338.3
isopropenyl	C=C(C)CC(=O)CC(O)c1ccc(C#N)cc1	C=C(C)CC(=O)[CH-]C(O)c1ccc(C#N)cc1	343.3
fluoro	N#Cc1ccc(C(O)CC(=O)CF)cc1	N#Cc1ccc(C(O)[CH-]C(=O)CF)cc1	338.9

substituent	molecule	product	deprotonation enthalpy (kcal/mol)
methoxy	COC(N)C(=O)NCS(C)(=O)=O	COC(N)C(=O)N[CH-]S(C)(=O)=O	359.9
ethyl	CCC(N)C(=O)NCS(C)(=O)=O	CCC(N)C(=O)N[CH-]S(C)(=O)=O	364.3
cyclopropyl	CS(=O)(=O)CNC(=O)C(N)C1CC1	CS(=O)(=O)[CH-]NC(=O)C(N)C1CC1	360.9
bromo	CS(=O)(=O)CNC(=O)C(N)Br	CS(=O)(=O)[CH-]NC(=O)C(N)Br	355.6
benzyl	CS(=O)(=O)CNC(=O)C(N)Cc1ccccc1	CS(=O)(=O)[CH-]NC(=O)C(N)Cc1ccccc1	360.4
cyano	CS(=O)(=O)CNC(=O)C(N)C#N	CS(=O)(=O)[CH-]NC(=O)C(N)C#N	355.5
phenyl	CS(=O)(=O)CNC(=O)C(N)c1ccccc1	CS(=O)(=O)[CH-]NC(=O)C(N)c1ccccc1	362.7
fluoro	CS(=O)(=O)CNC(=O)C(N)F	CS(=O)(=O)[CH-]NC(=O)C(N)F	358.0
hydroxy	CS(=O)(=O)CNC(=O)C(N)O	CS(=O)(=O)[CH-]NC(=O)C(N)O	359.8
methyl	CC(N)C(=O)NCS(C)(=O)=O	CC(N)C(=O)N[CH-]S(C)(=O)=O	361.2
vinyl	C=CC(N)C(=O)NCS(C)(=O)=O	C=CC(N)C(=O)N[CH-]S(C)(=O)=O	360.7
H	CS(=O)(=O)CNC(=O)CN	CS(=O)(=O)[CH-]NC(=O)CN	361.1